Calculated geometry (isolated molecules, Å, at the energy minimum):

34
C15H17NO
H -1.837 -3.354 0.357
C -0.819 0.156 -0.855
C 2.324 -1.118 -1.875
C -2.165 -0.157 -0.704
C -0.214 -2.049 -0.150
H -4.534 -1.183 -0.600
H -0.365 2.491 2.931
H -0.542 1.153 -1.173
C -1.567 3.813 0.286
H 2.566 -0.502 2.401
C 2.222 1.396 1.499
C 1.968 -0.076 1.596
H 0.547 -2.785 0.074
H -0.471 1.191 1.756
H 2.294 -2.226 -3.658
H 3.252 1.670 1.300
C 1.630 -0.430 -0.735
H 1.701 0.654 -0.896
H 0.645 -1.899 -2.885
H 3.403 -1.017 -1.864
C 0.173 -0.780 -0.584
N -3.892 -1.731 -0.052
C 1.720 -1.784 -2.857
H -2.919 0.593 -0.904
C -0.940 3.089 1.018
H -4.108 -2.712 -0.110
O 2.387 -0.770 0.428
C -2.547 -1.426 -0.272
H -2.125 4.452 -0.352
H 1.669 3.403 1.542
H 0.919 -0.293 1.809
C 1.326 2.379 1.628
C -0.149 2.223 1.894
C -1.552 -2.369 0.009
SMILES: C#CC/C=C\CO[C@@H](C=C)c1ccc(N)cc1

31
C14H15NO
C -0.121 0.883 0.846
C -1.204 1.987 -2.616
N -2.000 1.001 -3.047
C -2.181 -0.028 -2.218
C 1.898 -2.096 0.812
H -1.764 -0.995 -0.343
H -2.013 -4.280 0.816
H 2.136 -2.848 1.555
H 1.651 0.062 -0.827
H -0.179 -0.144 1.230
H 1.699 -3.314 -0.932
C 2.311 -0.844 1.021
H -2.823 -0.822 -2.578
H 0.729 3.033 2.344
C 2.069 0.344 0.142
C -1.592 -0.122 -0.960
C -0.321 2.803 2.445
C -0.866 1.786 1.784
H 0.057 2.814 -1.081
H -0.921 3.419 3.099
C -1.130 -3.798 0.476
H 3.005 0.869 -0.041
H 2.856 -0.633 1.934
H -1.922 1.563 1.887
H 0.840 -1.790 -1.045
C -0.125 -3.263 0.081
O 1.228 1.299 0.782
C 1.102 -2.598 -0.363
H -1.067 2.814 -3.300
C -0.576 1.990 -1.379
C -0.771 0.909 -0.524
SMILES: C#CC/C=C\CO[C@@H](C=C)c1ccncc1

21
C6H10BBrO3
H -1.675 -0.399 -3.209
H 0.008 -1.032 1.192
O -0.433 0.161 3.095
C -0.033 -1.695 -3.465
C -0.613 -0.589 -1.320
H -0.594 0.481 -1.112
H 1.338 2.500 1.251
C 0.892 1.519 1.396
H 2.017 0.819 -0.235
H 0.812 -2.189 -3.011
B -0.149 1.376 2.554
O -0.792 2.465 3.073
H -1.110 0.228 3.773
H -0.566 3.288 2.640
C 0.837 -0.855 0.512
O 0.467 -1.249 -0.816
H 1.658 -1.520 0.773
C 1.296 0.570 0.538
C -0.822 -0.889 -2.759
H -0.229 -1.872 -4.512
Br -2.310 -1.120 -0.359
SMILES: C=C[C@@H](Br)OC/C=C\B(O)O

20
C7H8BrF3O
F -0.385 -0.570 4.328
C 0.657 -0.158 -2.706
Br -2.165 0.109 -2.581
H -0.297 1.602 -1.908
C -1.005 0.772 0.386
C 0.359 -1.205 3.417
C 1.451 0.518 -3.533
H 0.676 -1.233 1.258
C -0.343 0.515 -1.846
H -1.275 0.745 2.557
H 0.705 -1.235 -2.615
F 1.642 -1.042 3.770
O -0.231 0.055 -0.557
H 1.387 1.594 -3.616
H -2.068 0.660 0.151
F 0.093 -2.514 3.530
H 2.176 0.012 -4.151
C -0.730 0.261 1.757
C 0.116 -0.725 2.029
H -0.764 1.839 0.330
SMILES: C=C[C@@H](Br)OC/C=C/C(F)(F)F

20
C7H8BrF3O
C -2.191 1.825 1.775
F -3.269 2.272 2.422
H 3.107 -3.327 -0.697
H 1.383 -2.788 -0.282
C -2.447 0.477 1.181
H -0.652 1.004 -1.259
C 1.683 -0.195 -1.069
C 2.362 -2.546 -0.665
H -3.334 -0.021 1.543
C 2.653 -1.319 -1.090
C -0.418 0.503 -0.315
H 0.056 1.226 0.351
F -1.180 1.806 2.658
H 3.631 -1.072 -1.479
O 0.472 -0.578 -0.567
F -1.870 2.741 0.850
Br 1.503 0.465 -2.963
H -1.911 -1.073 -0.099
C -1.653 -0.091 0.277
H 2.076 0.692 -0.572
SMILES: C=C[C@@H](Br)OC/C=C\C(F)(F)F